Calculated reaction energies (gas phase, 298.15 K, from a machine-learned potential, ±4 kJ/mol):

reaction: type; heat of reaction (kJ/mol); Gibbs energy of reaction (kJ/mol)
CCC(=O)NCC(F)(F)F + FC(F)F → O=C(CC(F)(F)F)NCC(F)(F)F + C: reverse of the exchange of groups with methane; -25.6; -15.3
COC(O)(C=C(O)c1ccc([N+](=O)[O-])cc1)CF → O=C(C=C(O)c1ccc([N+](=O)[O-])cc1)CF + CO: reverse of the addition of methanol to the carbonyl group; 1.7; -53.7